## Enthalpies of homolysis (calculated, gas phase, 298.15 K, some bonds left out, from a machine-learned potential, ±1.9 kJ/mol)

### Cc1ccnc(C)c1C

| bond | radicals formed | enthalpy of homolysis (kJ/mol) |
| --- | --- | --- |
| C-H | [CH2]c1c(C)ccnc1C + [H] | 371 |
| C-H | [CH2]c1ccnc(C)c1C + [H] | 380 |
| C-H | [CH2]c1nccc(C)c1C + [H] | 380 |
| C-C | Cc1[c]nccc1C + [CH3] | 411 |
| C-C | [CH3] + Cc1[c]ccnc1C | 427 |
| C-C | Cc1[c]c(C)ncc1 + [CH3] | 428 |
| C-H | Cc1c[c]nc(C)c1C + [H] | 448 |
| C-H | Cc1[c]cnc(C)c1C + [H] | 473 |

### Cc1occc1CO

| bond | radicals formed | enthalpy of homolysis (kJ/mol) |
| --- | --- | --- |
| C-O | [CH2]c1ccoc1C + [OH] | 341 |
| C-H | Cc1occc1[CH]O + [H] | 359 |
| C-H | [CH2]c1occc1CO + [H] | 361 |
| O-H | Cc1occc1C[O] + [H] | 442 |
| C-C | Cc1[c]cco1 + [CH2]O | 442 |
| C-C | [CH3] + OCc1[c]occ1 | 471 |
| C-H | Cc1oc[c]c1CO + [H] | 501 |
| C-H | Cc1o[c]cc1CO + [H] | 501 |

### COCC(=O)C=CO

| bond | radicals formed | enthalpy of homolysis (kJ/mol) |
| --- | --- | --- |
| C-O | C[O] + [CH2]C(=O)C=CO | 327 |
| C-C | [CH2]OC + O=[C]C=CO | 349 |
| C-O | [CH3] + [O]CC(=O)C=CO | 351 |
| C-H | CO[CH]C(=O)C=CO + [H] | 352 |
| O-H | COCC(=O)C=C[O] + [H] | 394 |
| C-H | [CH2]OCC(=O)C=CO + [H] | 406 |
| C-C | COC[C]=O + [CH]=CO | 450 |
| C-H | COCC(=O)[C]=CO + [H] | 491 |
| C-O | [CH]=CC(=O)COC + [OH] | 504 |

### Cc1cccc(NO)c1

| bond | radicals formed | enthalpy of homolysis (kJ/mol) |
| --- | --- | --- |
| N-O | Cc1cccc([NH])c1 + [OH] | 208 |
| O-H | Cc1cccc(N[O])c1 + [H] | 297 |
| N-H | Cc1cccc([N]O)c1 + [H] | 333 |
| C-N | Cc1c[c]ccc1 + [NH]O | 352 |
| C-H | [CH2]c1cccc(NO)c1 + [H] | 374 |
| C-C | [CH3] + ONc1c[c]ccc1 | 431 |
| C-H | Cc1c[c]cc(NO)c1 + [H] | 470 |
| C-H | Cc1[c]c(NO)ccc1 + [H] | 474 |
| C-H | Cc1[c]ccc(NO)c1 + [H] | 475 |
| C-H | Cc1cc[c]c(NO)c1 + [H] | 475 |

### CCC(=O)NCC#N

| bond | radicals formed | enthalpy of homolysis (kJ/mol) |
| --- | --- | --- |
| C-H | CCC(=O)N[CH]C#N + [H] | 353 |
| C-N | CCC([NH])=O + [CH2]C#N | 355 |
| C-C | [CH3] + [CH2]C(=O)NCC#N | 363 |
| C-C | [CH2]C + N#CCN[C]=O | 372 |
| C-H | C[CH]C(=O)NCC#N + [H] | 391 |
| C-N | CC[C]=O + N#CC[NH] | 402 |
| C-H | [CH2]CC(=O)NCC#N + [H] | 425 |
| N-H | CCC(=O)[N]CC#N + [H] | 453 |
| C-C | [CH2]NC(=O)CC + [C]#N | 462 |

### CCC=CCCCl

| bond | radicals formed | enthalpy of homolysis (kJ/mol) |
| --- | --- | --- |
| C-C | [CH2]C=CCC + [CH2]Cl | 310 |
| C-C | [CH3] + [CH2]C=CCCCl | 314 |
| C-H | C[CH]C=CCCCl + [H] | 355 |
| C-Cl | [CH2]CC=CCC + [Cl] | 356 |
| C-H | CCC=C[CH]CCl + [H] | 359 |
| C-H | CCC=CC[CH]Cl + [H] | 410 |
| C-C | [CH2]C + [CH]=CCCCl | 420 |
| C-C | [CH]=CCC + [CH2]CCl | 423 |
| C-H | [CH2]CC=CCCCl + [H] | 425 |
| C-H | CC[C]=CCCCl + [H] | 453 |
| C-H | CCC=[C]CCCl + [H] | 455 |

### N#Cc1nc(F)c[nH]1

| bond | radicals formed | enthalpy of homolysis (kJ/mol) |
| --- | --- | --- |
| N-H | N#CC1=NC(F)=C[N]1 + [H] | 387 |
| C-H | N#Cc1nc(F)[c][nH]1 + [H] | 514 |
| C-F | N#Cc1n[c]c[nH]1 + [F] | 540 |
| C-C | [C]#N + Fc1c[nH][c]n1 | 563 |